# Electron affinities of radicals (computed, isolated molecules, 298.15 K, machine-learned potential, ±0.4 kcal/mol)

| radical | anion | electron affinity (kcal/mol) |
| --- | --- | --- |
| [NH]C(O)CC1CC1 | [NH-]C(O)CC1CC1 | 33.0 |
| [NH]C(O)CF | [NH-]C(O)CF | 37.8 |
| [NH]C(O)CCCl | [NH-]C(O)CCCl | 39.1 |
| [NH]C(O)(CN)CO | [NH-]C(O)(CN)CO | 39.4 |
| [NH]C(O)CCCO | [NH-]C(O)CCCO | 41.8 |
| [NH]C(O)(CN)CF | [NH-]C(O)(CN)CF | 42.6 |
| [NH]C(O)COC(F)(F)F | [NH-]C(O)COC(F)(F)F | 43.7 |
| NC([O])CC1CC1 | NC([O-])CC1CC1 | 50.1 |
| NC([O])CF | NC([O-])CF | 55.6 |
| NC([O])CS | NC([O-])CS | 58.1 |
| NC([O])CCCl | NC([O-])CCCl | 58.1 |
| NC(O)C[S] | NC(O)C[S-] | 59.2 |
| C=C(C)C(C)([O])O | C=C(C)C(C)([O-])O | 59.8 |
| NCC(N)([O])CF | NCC(N)([O-])CF | 60.5 |
| NC([O])COC(F)(F)F | NC([O-])COC(F)(F)F | 60.7 |
| NCC(N)(O)C[O] | NCC(N)(O)C[O-] | 61.0 |
| C#CCC(C)([O])O | C#CCC(C)([O-])O | 61.9 |
| NCC(N)([O])CO | NCC(N)([O-])CO | 63.8 |
| C#CC(C)([O])O | C#CC(C)([O-])O | 65.4 |
| NC([O])CCCO | NC([O-])CCCO | 65.5 |
| NC(O)CCC[O] | NC(O)CCC[O-] | 66.5 |
| C=C(C)C([O])(O)CBr | C=C(C)C([O-])(O)CBr | 71.5 |
| [C]#CC(C)(O)O | [C-]#CC(C)(O)O | 81.0 |
| [C]#CCC(C)(O)O | [C-]#CCC(C)(O)O | 81.5 |